**Electron affinities of radicals, computed (isolated molecules, 298.15 K, machine-learned potential, ±1.9 kJ/mol)**

radical: anion | electron affinity (kJ/mol)
CSc1coc(C[NH])n1: CSc1coc(C[NH-])n1 | 120.6
[O]CCC1CC(O)C1: [O-]CCC1CC(O)C1 | 192.2
[CH2]C(=O)OC(CN)CO: [CH2-]C(=O)OC(CN)CO | 209.2
[O]c1ncoc1Cl: [O-]c1ncoc1Cl | 221.6
CC(=O)OC(CN)C[O]: CC(=O)OC(CN)C[O-] | 228.2
[CH2]S(=O)(=O)C=NC: [CH2-]S(=O)(=O)C=NC | 244.2
[NH]c1nccc(O)n1: [NH-]c1nccc(O)n1 | 246.6
[O]C1CC(CCO)C1: [O-]C1CC(CCO)C1 | 253.6
Nc1nccc([O])n1: Nc1nccc([O-])n1 | 308.8